Computed electron affinities of radicals (isolated molecules, 298.15 K, ±0.03 eV)

| radical | anion | electron affinity (eV) |
| --- | --- | --- |
| COC1[N]CCCC1F | COC1[N-]CCCC1F | 1.418 |
| CO[CH]C(=O)OCOC | CO[CH-]C(=O)OCOC | 1.619 |
| [CH2]S(=O)(=O)c1ccccc1C(C)(C)C | [CH2-]S(=O)(=O)c1ccccc1C(C)(C)C | 2.424 |
| O=C([N]c1cc(C(F)F)co1)NC1CSCC2CCCC21 | O=C([N-]c1cc(C(F)F)co1)NC1CSCC2CCCC21 | 2.553 |
| O=C([N]C1CSCC2CCCC21)Nc1cc(C(F)F)co1 | O=C([N-]C1CSCC2CCCC21)Nc1cc(C(F)F)co1 | 3.191 |